**Calculated bond strengths (gas phase, 298.15 K, some bonds left out, from a machine-learned potential, ±0.5 kcal/mol)**

CC(C)(C)c1cccc2cc(CN)[nH]c12

bond	radicals formed	bond dissociation enthalpy (kcal/mol)
C-H	CC(C)(C)c1cccc2[c]c(CN)[nH]c12 + hydrogen atom, [H]	119.7
C-H	CC(C)(C)c1cc[c]c2cc(CN)[nH]c12 + hydrogen atom, [H]	113.1
C-H	CC(C)(C)c1c[c]cc2cc(CN)[nH]c12 + hydrogen atom, [H]	112.7
C-H	CC(C)(C)c1[c]ccc2cc(CN)[nH]c12 + hydrogen atom, [H]	111.2
C-C	CC(C)(C)c1cccc2c[c][nH]c12 + [CH2]N	104.8
N-H	CC(C)(C)c1cccc2cc(C[NH])[nH]c12 + hydrogen atom, [H]	100.4
C-H	[CH2]C(C)(C)c1cccc2cc(CN)[nH]c12 + hydrogen atom, [H]	100.4
C-C	tert-butyl radical, C[C](C)C + NCc1cc2ccc[c]c2[nH]1	98.5
N-H	CC(C)(C)c1cccc2c1[N]C(CN)=C2 + hydrogen atom, [H]	91.0
C-H	CC(C)(C)c1cccc2cc([CH]N)[nH]c12 + hydrogen atom, [H]	81.9
C-C	methyl radical, [CH3] + C[C](C)c1cccc2cc(CN)[nH]c12	75.5
C-N	[CH2]c1cc2cccc(C(C)(C)C)c2[nH]1 + amino radical, [NH2]	72.1

CC(=O)ON1CCC(C#N)C1

bond	radicals formed	bond dissociation enthalpy (kcal/mol)
C-C	CC(=O)ON1C[CH]CC1 + [C]#N	118.3
C-H	CC(=O)ON1C[CH]C(C#N)C1 + hydrogen atom, [H]	99.5
C-H	[CH2]C(=O)ON1CCC(C#N)C1 + hydrogen atom, [H]	99.0
C-H	CC(=O)ON1[CH]C(C#N)CC1 + hydrogen atom, [H]	95.1
C-H	CC(=O)ON1[CH]CC(C#N)C1 + hydrogen atom, [H]	94.4
C-C	methyl radical, [CH3] + N#CC1CCN(O[C]=O)C1	92.8
C-H	CC(=O)ON1CC[C](C#N)C1 + hydrogen atom, [H]	90.1
C-O	acetyl radical, C[C]=O + N#CC1CCN([O])C1	66.7
N-O	CC([O])=O + N#CC1CC[N]C1	51.6

CC(=O)NC(O)C(=O)OCC(N)=O

bond	radicals formed	bond dissociation enthalpy (kcal/mol)
N-H	CC(=O)NC(O)C(=O)OCC([NH])=O + hydrogen atom, [H]	115.6
O-H	CC(=O)NC([O])C(=O)OCC(N)=O + hydrogen atom, [H]	110.2
N-H	CC(=O)[N]C(O)C(=O)OCC(N)=O + hydrogen atom, [H]	109.9
C-N	CC(=O)NC(O)C(=O)OC[C]=O + amino radical, [NH2]	103.5
C-O	CC(=O)NC(O)[C]=O + NC(=O)C[O]	102.2
C-H	[CH2]C(=O)NC(O)C(=O)OCC(N)=O + hydrogen atom, [H]	98.7
C-N	acetyl radical, C[C]=O + [NH]C(O)C(=O)OCC(N)=O	97.8
C-H	CC(=O)NC(O)C(=O)O[CH]C(N)=O + hydrogen atom, [H]	97.3
C-C	methyl radical, [CH3] + NC(=O)COC(=O)C(O)N[C]=O	91.7
C-O	CC(=O)NC(O)C([O])=O + [CH2]C(N)=O	89.3
C-C	[CH2]OC(=O)C(O)NC(C)=O + N[C]=O	88.7
C-C	CC(=O)N[CH]O + NC(=O)CO[C]=O	88.1
C-N	CC([NH])=O + NC(=O)COC(=O)[CH]O	86.3
C-O	CC(=O)N[CH]C(=O)OCC(N)=O + hydroxyl radical, [OH]	85.9
C-H	CC(=O)N[C](O)C(=O)OCC(N)=O + hydrogen atom, [H]	84.4

C=CC=C(C(=O)C(F)(F)F)S(C)(=O)=O

bond	radicals formed	bond dissociation enthalpy (kcal/mol)
C-C	vinyl radical, [CH]=C + [CH]=C(C(=O)C(F)(F)F)S(C)(=O)=O	114.6
C-F	C=CC=C(C(=O)[C](F)F)S(C)(=O)=O + fluorine atom, [F]	113.7
C-H	[CH]=CC=C(C(=O)C(F)(F)F)S(C)(=O)=O + hydrogen atom, [H]	112.6
C-H	[CH2]S(=O)(=O)C(=CC=C)C(=O)C(F)(F)F + hydrogen atom, [H]	104.3
C-H	C=[C]C=C(C(=O)C(F)(F)F)S(C)(=O)=O + hydrogen atom, [H]	99.8
C-H	C=C[C]=C(C(=O)C(F)(F)F)S(C)(=O)=O + hydrogen atom, [H]	98.8
C-C	C=CC=[C]S(C)(=O)=O + O=[C]C(F)(F)F	94.6
C-C	C=CC=C([C]=O)S(C)(=O)=O + F[C](F)F	78.7
C-S	C=CC=[C]C(=O)C(F)(F)F + C[S](=O)=O	75.6
C-S	C=CC=C(C(=O)C(F)(F)F)[S](=O)=O + methyl radical, [CH3]	72.2

CN(C)C1CCC(F)CC1

bond	radicals formed	bond dissociation enthalpy (kcal/mol)
C-F	CN(C)C1CC[CH]CC1 + fluorine atom, [F]	115.6
C-H	CN(C)C1C[CH]C(F)CC1 + hydrogen atom, [H]	99.9
C-H	CN(C)C1CC[C](F)CC1 + hydrogen atom, [H]	98.9
C-H	CN(C)C1[CH]CC(F)CC1 + hydrogen atom, [H]	98.8
C-H	CN(C)[C]1CCC(F)CC1 + hydrogen atom, [H]	92.0
C-H	[CH2]N(C)C1CCC(F)CC1 + hydrogen atom, [H]	91.1
C-N	C[N]C + FC1CC[CH]CC1	77.6

CS(=O)C1CCC1F

bond	radicals formed	bond dissociation enthalpy (kcal/mol)
C-F	CS(=O)C1[CH]CC1 + fluorine atom, [F]	116.0
C-H	CS(=O)C1C[CH]C1F + hydrogen atom, [H]	101.9
C-H	[CH2]S(=O)C1CCC1F + hydrogen atom, [H]	101.9
C-H	CS(=O)C1[CH]CC1F + hydrogen atom, [H]	101.6
C-H	CS(=O)[C]1CCC1F + hydrogen atom, [H]	101.4
C-H	CS(=O)C1CC[C]1F + hydrogen atom, [H]	100.2
C-S	C[S]=O + FC1[CH]CC1	57.5
C-S	methyl radical, [CH3] + O=[S]C1CCC1F	55.1